**Conformers (computed, gas phase, atoms numbered as in the SMILES, hydrogens last, from a machine-learned potential, ±0.1 kcal/mol)**

O=C(Oc1ncns1)[C@H]1C[C@H]2CCCC[C@H]2S1:

conformer	shape	ΔE (kcal/mol)
1	O1-C2-O3-C4 -4°; C2-O3-C4-N5 -179°; O1-C2-C9-C10 -20°; C10 on C11 axial; S17 on C16 equatorial	0.00
2	O1-C2-O3-C4 -2°; C2-O3-C4-N5 -180°; O1-C2-C9-C10 -22°; C10 on C11 axial; S17 on C16 equatorial	0.01
3	O1-C2-O3-C4 -2°; C2-O3-C4-N5 179°; O1-C2-C9-C10 -7°; C10 on C11 equatorial; S17 on C16 axial	0.78
4	O1-C2-O3-C4 1°; C2-O3-C4-N5 180°; O1-C2-C9-C10 -126°; C10 on C11 equatorial; S17 on C16 axial	2.00

O=C(Oc1ncns1)[C@H]1C[C@@H]2CCCC[C@H]2S1:

conformer	shape	ΔE (kcal/mol)
1	O1-C2-O3-C4 -4°; C2-O3-C4-N5 -179°; O1-C2-C9-C10 -13°; C10 on C11 equatorial; S17 on C16 equatorial	0.00
2	O1-C2-O3-C4 2°; C2-O3-C4-N5 178°; O1-C2-C9-C10 -87°; C10 on C11 equatorial; S17 on C16 equatorial	2.12

O=C(Oc1ncns1)[C@H]1C[C@@H]2CCCC[C@@H]2S1:

conformer	shape	ΔE (kcal/mol)
1	O1-C2-O3-C4 -2°; C2-O3-C4-N5 -179°; O1-C2-C9-C10 -18°; C10 on C11 equatorial; S17 on C16 axial	0.00
2	O1-C2-O3-C4 -3°; C2-O3-C4-N5 -180°; O1-C2-C9-C10 -14°; C10 on C11 axial; S17 on C16 equatorial	0.04
3	O1-C2-O3-C4 3°; C2-O3-C4-N5 179°; O1-C2-C9-C10 148°; C10 on C11 axial; S17 on C16 equatorial	0.93

C=C(C)[C@H](O)/C=C/CC#N:

conformer	shape	ΔE (kcal/mol)
1	C1-C2-C4-O5 -120°; C2-C4-O5-H17 56°; C2-C4-C6-C7 120°; C6-C7-C8-C9 0°	0.00
2	C1-C2-C4-O5 11°; C2-C4-O5-H17 -171°; C2-C4-C6-C7 -118°; C6-C7-C8-C9 2°	1.33
3	C1-C2-C4-O5 11°; C2-C4-O5-H17 -175°; C2-C4-C6-C7 -119°; C6-C7-C8-C9 122°	1.62
4	C1-C2-C4-O5 10°; C2-C4-O5-H17 -176°; C2-C4-C6-C7 -118°; C6-C7-C8-C9 -122°	1.69
5	C1-C2-C4-O5 -115°; C2-C4-O5-H17 52°; C2-C4-C6-C7 -109°; C6-C7-C8-C9 -123°	2.00